Relaxed molecules, calculated positions (Å). Atoms in the order of the SMILES, hydrogens last

atom x y z
C1 4.170 -1.565 0.407
C2 2.677 -1.404 0.395
C3 1.840 -2.442 -0.001
C4 0.456 -2.282 -0.009
C5 -0.116 -1.077 0.375
C6 -1.617 -0.890 0.373
O7 -2.102 -0.502 1.651
C8 -2.022 0.153 -0.621
C9 -2.686 1.260 -0.308
S10 -3.124 2.389 -1.604
C11 -2.151 3.767 -0.972
O12 -2.454 1.928 -2.841
C13 0.718 -0.029 0.772
C14 2.093 -0.195 0.784
H15 4.573 -1.391 1.405
H16 4.644 -0.851 -0.267
H17 4.459 -2.567 0.096
H18 2.271 -3.388 -0.304
H19 -0.180 -3.102 -0.316
H20 -2.076 -1.839 0.072
H21 -1.707 -1.089 2.299
H22 -1.736 -0.009 -1.654
H23 -3.032 1.492 0.690
H24 -2.282 4.593 -1.666
H25 -2.515 4.043 0.016
H26 -1.110 3.455 -0.936
H27 0.277 0.914 1.071
H28 2.729 0.625 1.094

Bonds of each atom but hydrogen, with their lengths:
C1: C2 1.502, H15 1.090, H16 1.090, H17 1.088
C2: C1 1.502, C3 1.391, C14 1.398
C3: C2 1.391, C4 1.393, H18 1.083
C4: C3 1.393, C5 1.388, H19 1.082
C5: C4 1.388, C6 1.513, C13 1.397
C6: C5 1.513, O7 1.421, C8 1.497, H20 1.096
O7: C6 1.421, H21 0.959
C8: C6 1.497, C9 1.328, H22 1.084
C9: C8 1.328, S10 1.774, H23 1.081
S10: C9 1.774, C11 1.801, O12 1.480
C11: S10 1.801, H24 1.087, H25 1.088, H26 1.087
O12: S10 1.480
C13: C5 1.397, C14 1.385, H27 1.083
C14: C2 1.398, C13 1.385, H28 1.083

Double bonds: C8=C9, S10=O12
Aromatic bonds: C2:C3, C2:C14, C3:C4, C4:C5, C5:C13, C13:C14

SMILES: Cc1ccc([C@@H](O)/C=C/[S@@](C)=O)cc1


atom x y z
O1 2.158 0.648 2.427
C2 1.318 0.213 1.369
C3 0.664 -1.118 1.695
C4 1.625 -2.273 1.814
C5 2.817 -2.426 0.984
O6 2.932 -1.993 2.349
C7 0.303 1.344 1.185
O8 1.001 2.561 1.022
C9 -0.571 1.123 -0.018
C10 -0.104 1.447 -1.291
C11 -0.887 1.199 -2.411
C12 -2.143 0.625 -2.261
C13 -2.975 0.304 -3.467
F14 -2.806 -0.969 -3.857
F15 -4.282 0.461 -3.229
F16 -2.664 1.074 -4.514
C17 -2.625 0.306 -0.996
C18 -1.837 0.562 0.119
H19 2.760 -0.081 2.621
H20 1.892 0.146 0.437
H21 -0.069 -1.372 0.926
H22 0.126 -1.012 2.639
H23 1.196 -3.182 2.220
H24 3.062 -1.673 0.247
H25 3.208 -3.417 0.796
H26 -0.321 1.381 2.086
H27 1.709 2.546 1.676
H28 0.864 1.916 -1.393
H29 -0.528 1.459 -3.396
H30 -3.610 -0.123 -0.884
H31 -2.216 0.329 1.106

Bonds of each atom but hydrogen, with their lengths:
O1: C2 1.419, H19 0.965
C2: O1 1.419, C3 1.518, C7 1.531, H20 1.097
C3: C2 1.518, C4 1.507, H21 1.092, H22 1.092
C4: C3 1.507, C5 1.461, O6 1.440, H23 1.084
C5: C4 1.461, O6 1.437, H24 1.082, H25 1.082
O6: C4 1.440, C5 1.437
C7: C2 1.531, O8 1.412, C9 1.503, H26 1.097
O8: C7 1.412, H27 0.964
C9: C7 1.503, C10 1.394, C18 1.391
C10: C9 1.394, C11 1.389, H28 1.080
C11: C10 1.389, C12 1.389, H29 1.080
C12: C11 1.389, C13 1.500, C17 1.391
C13: C12 1.500, F14 1.342, F15 1.338, F16 1.336
F14: C13 1.342
F15: C13 1.338
F16: C13 1.336
C17: C12 1.391, C18 1.389, H30 1.080
C18: C9 1.391, C17 1.389, H31 1.083

Aromatic bonds: C9:C10, C9:C18, C10:C11, C11:C12, C12:C17, C17:C18

SMILES: O[C@@H](C[C@H]1CO1)[C@@H](O)c1ccc(C(F)(F)F)cc1